# Conformers of CC(C)(c1nnns1)[C@@H](F)NS(=O)(=O)c1ccccn1, calculated (isolated molecules, atoms numbered as in the SMILES, hydrogens last, machine-learned potential, ±0.004 eV)

{"conformer": "1", "shape": "C1-C2-C4-N5 70°; C1-C2-C9-F10 -177°; C2-C9-N11-S12 139°; C9-N11-S12-O13 -35°; N11-S12-C15-C16 115°; hydrogen bond N11-H···N5 2.14 Å", "energy_above_the_lowest_ev": 0.000}
{"conformer": "2", "shape": "C1-C2-C4-N5 -179°; C1-C2-C9-F10 61°; C2-C9-N11-S12 149°; C9-N11-S12-O13 150°; N11-S12-C15-C16 -125°; hydrogen bond N11-H···N5 2.14 Å", "energy_above_the_lowest_ev": 0.009}
{"conformer": "3", "shape": "C1-C2-C4-N5 -177°; C1-C2-C9-F10 61°; C2-C9-N11-S12 148°; C9-N11-S12-O13 15°; N11-S12-C15-C16 -123°; hydrogen bond N11-H···N5 2.13 Å", "energy_above_the_lowest_ev": 0.010}
{"conformer": "4", "shape": "C1-C2-C4-N5 145°; C1-C2-C9-F10 -64°; C2-C9-N11-S12 150°; C9-N11-S12-O13 155°; N11-S12-C15-C16 -122°", "energy_above_the_lowest_ev": 0.028}